# Proton affinities, calculated (isolated molecules, 298.15 K, from a machine-learned potential, ±0.5 kcal/mol)

## CC(=O)NCC=CCO[N+](=O)[O-]

ion formed: atom; proton affinity (kcal/mol)
CC(=[OH+])NCC=CCO[N+](=O)[O-]: O; 215.7

## CC(=O)NCC=CCS

CC(=[OH+])NCC=CCS: O; 217.8
CC(=O)NCC=CC[SH2+]: S; 196.1

## CC(=O)NCC=CCS(C)(=O)=O

CC(=[OH+])NCC=CCS(C)(=O)=O: O; 223.1
CC(=O)NCC=CCS(C)(=O)=[OH+]: O; 217.7

## CC(=O)OCC=CCBr

CC(=[OH+])OCC=CCBr: O; 200.3
CC(=O)[OH+]CC=CCBr: O; 180.3

## CC(=O)OCC=CCC(=O)O

CC(=[OH+])OCC=CCC(=O)O: O; 213.2
CC(=O)OCC=CCC(O)=[OH+]: O; 211.7

## CC(=O)OCC=CCC(C)(C)C

CC(=[OH+])OCC=CCC(C)(C)C: O; 202.7
CC(=O)[OH+]CC=CCC(C)(C)C: O; 185.5

## CC(=O)OCC=CCC(C)C

CC(=[OH+])OCC=CCC(C)C: O; 201.9
CC(=O)[OH+]CC=CCC(C)C: O; 185.1

## CC(=O)OCC=CCC1CC1

CC(=[OH+])OCC=CCC1CC1: O; 202.5
CC(=O)[OH+]CC=CCC1CC1: O; 185.9

## CC(=O)OCC=CCC=O

CC(=[OH+])OCC=CCC=O: O; 212.3
CC(=O)OCC=CCC=[OH+]: O; 206.6
CC(=O)[OH+]CC=CCC=O: O; 199.5

## CC(=O)OCC=CCOS(=O)(=O)O

CC(=[OH+])OCC=CCOS(=O)(=O)O: O; 202.1
CC(=O)[OH+]CC=CCOS(=O)(=O)O: O; 190.7

## CC(=O)OCC=CCP(C)(C)=O

CC(=O)OCC=CCP(C)(C)=[OH+]: O; 232.7

## CC(=O)OCC=CCS(C)(=O)=O

CC(=[OH+])OCC=CCS(C)(=O)=O: O; 208.9
CC(=O)OCC=CCS(C)(=O)=[OH+]: O; 207.3
CC(=O)[OH+]CC=CCS(C)(=O)=O: O; 201.0